# Computed reaction enthalpies from bond strengths (gas phase, 298.15 K, bond dissociation enthalpies in kJ/mol, ±3 kJ/mol)

Fc1ccc(C2CCC=CC2CCl)cc1 + hydrogen chloride (Cl) -> Fc1ccc(C2CCC=CC2CCl)c(Cl)c1 + hydrogen ([H][H])
Broken: C-H in Fc1ccc(C2CCC=CC2CCl)cc1 469.3, Cl-H in hydrogen chloride (Cl) 431.1
Formed: C-Cl in Fc1ccc(C2CCC=CC2CCl)c(Cl)c1 397.4, H-H in hydrogen ([H][H]) 435.4
ΔH = 900.4 - 832.8 = 67.6 kJ/mol

CC(C)c1ccccc1N + hydrogen peroxide (OO) -> 2-propanol (CC(C)O) + Nc1ccccc1O
Broken: C-C in CC(C)c1ccccc1N 419.6, O-O in hydrogen peroxide (OO) 209.5
Formed: C-O in 2-propanol (CC(C)O) 398.9, C-O in Nc1ccccc1O 468.5
ΔH = 629.1 - 867.4 = -238.3 kJ/mol

CSCNC(=O)c1cccc(SC)c1 + chloromethane (CCl) -> methane (C) + CSc1cccc(C(=O)NC(Cl)SC)c1
Broken: H-C in CSCNC(=O)c1cccc(SC)c1 381.0, C-Cl in chloromethane (CCl) 349.7
Formed: H-C in methane (C) 438.0, C-Cl in CSc1cccc(C(=O)NC(Cl)SC)c1 308.4
ΔH = 730.7 - 746.4 = -15.7 kJ/mol